# Calculated tautomers (isolated molecules, 298.15 K, from a machine-learned potential, ±1.9 kJ/mol)

tautomer A	tautomer B	ΔH (A to B) (kJ/mol)	ΔG (A to B) (kJ/mol)	B at equilibrium (%)
COC(=S)COc1ccccc1	COC(S)=COc1ccccc1	60.6	54.9	<1
COC(=S)CP(C)C	COC(S)=CP(C)C	54.5	52.1	<1